# Conformers of Nc1ccc([C@@H]2C=C(CCO)C2)cc1, computed (gas phase, atoms numbered as in the SMILES, hydrogens last, machine-learned potential, ±0.4 kJ/mol)

conformer: shape | ΔE (kJ/mol)
1: H15-N1-C2-C3 -28°; C4-C5-C6-C7 46°; C7-C8-C9-C10 -101°; C8-C9-C10-O11 64°; C9-C10-O11-H25 -45° | 0.0
2: H15-N1-C2-C3 27°; C4-C5-C6-C7 -142°; C7-C8-C9-C10 102°; C8-C9-C10-O11 -63°; C9-C10-O11-H25 47° | 0.1
3: H15-N1-C2-C3 -155°; C4-C5-C6-C7 17°; C7-C8-C9-C10 -111°; C8-C9-C10-O11 63°; C9-C10-O11-H25 -51° | 0.2
4: H15-N1-C2-C3 -27°; C4-C5-C6-C7 49°; C7-C8-C9-C10 -119°; C8-C9-C10-O11 55°; C9-C10-O11-H25 56° | 4.0